Calculated proton affinities (isolated molecules, 298.15 K, from a machine-learned potential, ±0.5 kcal/mol)

**O=CN(CB(O)O)Cc1ccc([N+](=O)[O-])cc1**

ion formed,atom,proton affinity (kcal/mol)
O=[N+]([O-])c1ccc(CN(C=[OH+])CB(O)O)cc1,O,211.0
O=CN(CB(O)[OH2+])Cc1ccc([N+](=O)[O-])cc1,O,178.7

**c1ccc(Cc2cncs2)cc1**

ion formed,atom,proton affinity (kcal/mol)
c1ccc(Cc2c[nH+]cs2)cc1,N,222.6

**CN(C)CNS(=O)(=O)Cn1nnnc1CO**

ion formed,atom,proton affinity (kcal/mol)
C[NH+](C)CNS(=O)(=O)Cn1nnnc1CO,N,228.6
CN(C)CNS(=O)(=O)Cn1nn[nH+]c1CO,N,216.3
CN(C)CNS(=O)(=O)Cn1n[nH+]nc1CO,N,213.6

**NCNC(=O)OCO**

ion formed,atom,proton affinity (kcal/mol)
[NH3+]CNC(=O)OCO,N,217.2
NCNC(=[OH+])OCO,O,207.4

**COCC1CN1**

ion formed,atom,proton affinity (kcal/mol)
COCC1C[NH2+]1,N,226.3

**SC1COC(Cc2ccccc2)C1**

ion formed,atom,proton affinity (kcal/mol)
SC1C[OH+]C(Cc2ccccc2)C1,O,203.6
[SH2+]C1COC(Cc2ccccc2)C1,S,203.4

**NC(=O)C1CCO1**

ion formed,atom,proton affinity (kcal/mol)
NC(=[OH+])C1CCO1,O,210.1